Acidities (calculated, gas phase, 298.15 K, machine-learned potential, ±0.02 eV):

NC1CC(NO)Cc2ccnnc2S1:

| ion formed | atom | deprotonation enthalpy (eV) |
| --- | --- | --- |
| NC1CC(N[O-])Cc2ccnnc2S1 | O | 15.428 |
| NC1CC([N-]O)Cc2ccnnc2S1 | N | 16.028 |

[N-]=[N+]=CCC(O)CCO:

| ion formed | atom | deprotonation enthalpy (eV) |
| --- | --- | --- |
| [N-]=[N+]=CCC([O-])CCO | O | 15.260 |

CC(C)(C)CCCCC(=O)O:

| ion formed | atom | deprotonation enthalpy (eV) |
| --- | --- | --- |
| CC(C)(C)CCCCC(=O)[O-] | O | 14.951 |
| CC(C)(C)CCC[CH-]C(=O)O | C | 15.957 |

NCN1CCNCC1:

| ion formed | atom | deprotonation enthalpy (eV) |
| --- | --- | --- |
| NCN1CC[N-]CC1 | N | 16.776 |
| [NH-]CN1CCNCC1 | N | 16.867 |

CSC1CCC(C)NC1:

| ion formed | atom | deprotonation enthalpy (eV) |
| --- | --- | --- |
| CSC1CCC(C)[N-]C1 | N | 16.622 |

C#Cc1cccc(OCC#N)c1:

| ion formed | atom | deprotonation enthalpy (eV) |
| --- | --- | --- |
| C#Cc1cccc(O[CH-]C#N)c1 | C | 15.636 |
| [C-]#Cc1cccc(OCC#N)c1 | C | 15.811 |

CS(=O)(=O)CS(=O)(=O)NCC(N)=O:

| ion formed | atom | deprotonation enthalpy (eV) |
| --- | --- | --- |
| CS(=O)(=O)CS(=O)(=O)[N-]CC(N)=O | N | 14.117 |
| CS(=O)(=O)[CH-]S(=O)(=O)NCC(N)=O | C | 14.317 |
| CS(=O)(=O)CS(=O)(=O)NCC([NH-])=O | N | 14.715 |
| [CH2-]S(=O)(=O)CS(=O)(=O)NCC(N)=O | C | 14.921 |
| CS(=O)(=O)CS(=O)(=O)N[CH-]C(N)=O | C | 15.104 |